# Isomers (calculated, gas phase, 298.15 K, ±0.2 kcal/mol)

## C11H13N

isomer: ΔH relative to the lowest isomer listed (kcal/mol)
C=C(C)/C=C/c1ccc(N)cc1: 0.0
C=C(C)/C=C\c1ccc(N)cc1: 5.9

## C10H9NO3

O=C(O)/C=C/C=N/Oc1ccccc1: 0.0
O=C(O)/C=C\C=N\Oc1ccccc1: 1.0
O=C(O)/C=C/C=N\Oc1ccccc1: 1.4
O=C(O)/C=C\C=N/Oc1ccccc1: 2.8

## C10H14

C#CC/C(C)=C/C1CCC1: 0.0
C#CC/C(C)=C\C1CCC1: 0.4